## Dissociation curves (computed, isolated molecules, molecules kept rigid in the shapes that they have in contact, zero with the same shapes far apart, ±0.1 kcal/mol)

### FC/N=C/Br and c1cc[nH]c1 (pyrrole), N···N

| distance (Å) | energy (kcal/mol) |
| --- | --- |
| 2.64 | -2.7 |
| 2.84 | -5.2 |
| 3.04 | -5.8 |
| 3.24 | -5.4 |
| 3.44 | -4.8 |
| 3.74 | -3.7 |
| 4.04 | -2.8 |
| 4.54 | -1.8 |
| 5.04 | -1.1 |
| 6.04 | -0.5 |
| 7.04 | -0.3 |
| 9.04 | -0.1 |

### N#CNC(N)=S and Cc1ccccc1 (toluene), S···C

| distance (Å) | energy (kcal/mol) |
| --- | --- |
| 3.43 | -4.6 |
| 3.63 | -7.9 |
| 3.83 | -8.6 |
| 4.03 | -8.2 |
| 4.23 | -7.3 |
| 4.53 | -5.7 |
| 4.83 | -4.3 |
| 5.33 | -2.7 |
| 5.83 | -1.7 |
| 6.83 | -0.7 |
| 7.83 | -0.4 |
| 9.83 | -0.1 |

### C/N=N/CF and CC(N)=O (acetamide), C···O

| distance (Å) | energy (kcal/mol) |
| --- | --- |
| 2.84 | -2.5 |
| 3.04 | -5.8 |
| 3.24 | -6.6 |
| 3.44 | -6.2 |
| 3.64 | -5.4 |
| 3.94 | -4.1 |
| 4.24 | -3.1 |
| 4.74 | -2.0 |
| 5.24 | -1.3 |
| 6.24 | -0.6 |
| 7.24 | -0.3 |
| 9.24 | -0.1 |

### O=C=C(Cl)CBr and C#N (hydrogen cyanide), Br···N

| distance (Å) | energy (kcal/mol) |
| --- | --- |
| 3.57 | -3.0 |
| 3.77 | -4.0 |
| 3.97 | -4.2 |
| 4.17 | -4.0 |
| 4.37 | -3.7 |
| 4.67 | -3.1 |
| 4.97 | -2.5 |
| 5.47 | -1.8 |
| 5.97 | -1.2 |
| 6.97 | -0.6 |
| 7.97 | -0.3 |
| 9.97 | -0.1 |